**Bond dissociation enthalpy by substituent (calculated, isolated molecules, 298.15 K, ±2 kJ/mol)**

substituent,molecule,product,bond dissociation enthalpy (kJ/mol)
tert-butyl,CC(C)(C)C(CO)Cc1ccc(F)cc1,[CH2]C(Cc1ccc(F)cc1)C(C)(C)C + [OH],393
H,OCCCc1ccc(F)cc1,[OH] + [CH2]CCc1ccc(F)cc1,397
phenyl,OCC(Cc1ccc(F)cc1)c1ccccc1,[OH] + [CH2]C(Cc1ccc(F)cc1)c1ccccc1,397
chloro,OCC(Cl)Cc1ccc(F)cc1,[OH] + [CH2]C(Cl)Cc1ccc(F)cc1,402
methoxycarbonyl,COC(=O)C(CO)Cc1ccc(F)cc1,[CH2]C(Cc1ccc(F)cc1)C(=O)OC + [OH],405

substituent,molecule,product,bond dissociation enthalpy (kJ/mol)
phenyl,C#CCC#CCc1ccccc1,C#CCC#C[CH]c1ccccc1 + [H],329
amino,C#CCC#CCN,C#CCC#C[CH]N + [H],343
methoxycarbonyl,C#CCC#CCC(=O)OC,C#CCC#C[CH]C(=O)OC + [H],356
carboxy,C#CCC#CCC(=O)O,C#CCC#C[CH]C(=O)O + [H],358
trifluoromethyl,C#CCC#CCC(F)(F)F,C#CCC#C[CH]C(F)(F)F + [H],384